# Computed conformers (isolated molecules, atoms numbered as in the SMILES, hydrogens last, machine-learned potential, ±0.4 kJ/mol)

## CCn1cc(OC(F)(F)F)c(C[Si](C)(C)C)c1C

{"conformer": "1", "shape": "C1-C2-N3-C4 -86°; C4-C5-O6-C7 82°; C5-O6-C7-F8 57°; C5-C11-C12-Si13 -85°; C11-C12-Si13-C14 -179°", "delta_e_kj_per_mol": 0.0}
{"conformer": "2", "shape": "C1-C2-N3-C4 -84°; C4-C5-O6-C7 -27°; C5-O6-C7-F8 -57°; C5-C11-C12-Si13 -88°; C11-C12-Si13-C14 -61°", "delta_e_kj_per_mol": 3.2}
{"conformer": "3", "shape": "C1-C2-N3-C4 87°; C4-C5-O6-C7 -2°; C5-O6-C7-F8 -60°; C5-C11-C12-Si13 -87°; C11-C12-Si13-C14 178°", "delta_e_kj_per_mol": 3.9}
{"conformer": "4", "shape": "C1-C2-N3-C4 86°; C4-C5-O6-C7 -61°; C5-O6-C7-F8 -54°; C5-C11-C12-Si13 -91°; C11-C12-Si13-C14 102°", "delta_e_kj_per_mol": 7.3}

## CS(=O)(=O)C[C@H]1CC[C@H](OC(F)(F)F)CN[C@H]1CO

{"conformer": "1", "shape": "C1-S2-C5-C6 178°; S2-C5-C6-C7 79°; C8-C9-O10-C11 129°; C9-O10-C11-F12 -62°; N16-C17-C18-O19 64°", "delta_e_kj_per_mol": 0.0}
{"conformer": "2", "shape": "C1-S2-C5-C6 165°; S2-C5-C6-C7 60°; C8-C9-O10-C11 116°; C9-O10-C11-F12 60°; N16-C17-C18-O19 -61°", "delta_e_kj_per_mol": 3.1}
{"conformer": "3", "shape": "C1-S2-C5-C6 160°; S2-C5-C6-C7 56°; C8-C9-O10-C11 116°; C9-O10-C11-F12 180°; N16-C17-C18-O19 178°", "delta_e_kj_per_mol": 9.7}
{"conformer": "4", "shape": "C1-S2-C5-C6 164°; S2-C5-C6-C7 56°; C8-C9-O10-C11 104°; C9-O10-C11-F12 62°; N16-C17-C18-O19 56°", "delta_e_kj_per_mol": 12.4}
{"conformer": "5", "shape": "C1-S2-C5-C6 172°; S2-C5-C6-C7 75°; C8-C9-O10-C11 124°; C9-O10-C11-F12 58°; N16-C17-C18-O19 -160°", "delta_e_kj_per_mol": 13.9}

## CS(=O)(=O)C[C@H]1CC[C@H](OC(F)(F)F)CN[C@@H]1CO

{"conformer": "1", "shape": "C1-S2-C5-C6 167°; S2-C5-C6-C7 -75°; C8-C9-O10-C11 134°; C9-O10-C11-F12 178°; N16-C17-C18-O19 -67°", "delta_e_kj_per_mol": 0.0}
{"conformer": "2", "shape": "C1-S2-C5-C6 -170°; S2-C5-C6-C7 160°; C8-C9-O10-C11 109°; C9-O10-C11-F12 -178°; N16-C17-C18-O19 55°; hydrogen bond O19-H···N16 2.19 Å", "delta_e_kj_per_mol": 1.9}
{"conformer": "3", "shape": "C1-S2-C5-C6 73°; S2-C5-C6-C7 84°; C8-C9-O10-C11 130°; C9-O10-C11-F12 177°; N16-C17-C18-O19 60°", "delta_e_kj_per_mol": 2.6}
{"conformer": "4", "shape": "C1-S2-C5-C6 170°; S2-C5-C6-C7 -69°; C8-C9-O10-C11 126°; C9-O10-C11-F12 58°; N16-C17-C18-O19 49°; hydrogen bond O19-H···N16 2.13 Å", "delta_e_kj_per_mol": 3.6}
{"conformer": "5", "shape": "C1-S2-C5-C6 -163°; S2-C5-C6-C7 -60°; C8-C9-O10-C11 101°; C9-O10-C11-F12 -57°; N16-C17-C18-O19 48°; hydrogen bond O19-H···N16 2.10 Å", "delta_e_kj_per_mol": 3.6}

## CS(=O)(=O)C[C@H]1CC[C@@H](OC(F)(F)F)CN[C@@H]1CO

{"conformer": "1", "shape": "C1-S2-C5-C6 75°; S2-C5-C6-C7 85°; C8-C9-O10-C11 -165°; C9-O10-C11-F12 164°; N16-C17-C18-O19 55°; hydrogen bond O19-H···N16 2.19 Å", "delta_e_kj_per_mol": 0.0}
{"conformer": "2", "shape": "C1-S2-C5-C6 -178°; S2-C5-C6-C7 93°; C8-C9-O10-C11 -119°; C9-O10-C11-F12 60°; N16-C17-C18-O19 63°; hydrogen bond N16-H···O19 2.29 Å", "delta_e_kj_per_mol": 0.3}
{"conformer": "3", "shape": "C1-S2-C5-C6 -178°; S2-C5-C6-C7 92°; C8-C9-O10-C11 -108°; C9-O10-C11-F12 58°; N16-C17-C18-O19 60°", "delta_e_kj_per_mol": 2.8}
{"conformer": "4", "shape": "C1-S2-C5-C6 -171°; S2-C5-C6-C7 166°; C8-C9-O10-C11 -168°; C9-O10-C11-F12 41°; N16-C17-C18-O19 63°", "delta_e_kj_per_mol": 3.1}
{"conformer": "5", "shape": "C1-S2-C5-C6 -173°; S2-C5-C6-C7 163°; C8-C9-O10-C11 -65°; C9-O10-C11-F12 -39°; N16-C17-C18-O19 62°", "delta_e_kj_per_mol": 3.2}

## O/N=C/c1cc(CCC[C@]2(B(O)O)Cc3nnsc3CN2)n[nH]1

{"conformer": "1", "shape": "H24-O1-N2-C3 -180°; N2-C3-C4-C5 180°; C5-C6-C7-C8 -161°; C6-C7-C8-C9 179°; C7-C8-C9-C10 -179°; hydrogen bond O12-H···N21 2.29 Å", "delta_e_kj_per_mol": 0.0}
{"conformer": "2", "shape": "H24-O1-N2-C3 -179°; N2-C3-C4-C5 -178°; C5-C6-C7-C8 68°; C6-C7-C8-C9 62°; C7-C8-C9-C10 -168°", "delta_e_kj_per_mol": 2.3}
{"conformer": "3", "shape": "H24-O1-N2-C3 180°; N2-C3-C4-C5 180°; C5-C6-C7-C8 63°; C6-C7-C8-C9 64°; C7-C8-C9-C10 -179°", "delta_e_kj_per_mol": 12.9}
{"conformer": "4", "shape": "H24-O1-N2-C3 -180°; N2-C3-C4-C5 -179°; C5-C6-C7-C8 -62°; C6-C7-C8-C9 -178°; C7-C8-C9-C10 -176°", "delta_e_kj_per_mol": 18.8}
{"conformer": "5", "shape": "H24-O1-N2-C3 180°; N2-C3-C4-C5 177°; C5-C6-C7-C8 -159°; C6-C7-C8-C9 57°; C7-C8-C9-C10 54°", "delta_e_kj_per_mol": 27.4}

## O/N=C\c1cc(CCC[C@]2(B(O)O)Cc3nnsc3CN2)n[nH]1

{"conformer": "1", "shape": "H24-O1-N2-C3 -180°; N2-C3-C4-C5 -179°; C5-C6-C7-C8 123°; C6-C7-C8-C9 -58°; C7-C8-C9-C10 -67°; hydrogen bond N23-H···O1 2.10 Å", "delta_e_kj_per_mol": 0.0}
{"conformer": "2", "shape": "H24-O1-N2-C3 180°; N2-C3-C4-C5 -180°; C5-C6-C7-C8 82°; C6-C7-C8-C9 -175°; C7-C8-C9-C10 -63°; hydrogen bond N23-H···O1 2.11 Å", "delta_e_kj_per_mol": 8.9}
{"conformer": "3", "shape": "H24-O1-N2-C3 178°; N2-C3-C4-C5 177°; C5-C6-C7-C8 -134°; C6-C7-C8-C9 85°; C7-C8-C9-C10 -56°; hydrogen bond N23-H···O1 2.10 Å", "delta_e_kj_per_mol": 16.4}
{"conformer": "4", "shape": "H24-O1-N2-C3 180°; N2-C3-C4-C5 180°; C5-C6-C7-C8 72°; C6-C7-C8-C9 159°; C7-C8-C9-C10 -92°; hydrogen bond N23-H···O1 2.10 Å", "delta_e_kj_per_mol": 16.5}
{"conformer": "5", "shape": "H24-O1-N2-C3 -179°; N2-C3-C4-C5 0°; C5-C6-C7-C8 -69°; C6-C7-C8-C9 -63°; C7-C8-C9-C10 -180°", "delta_e_kj_per_mol": 21.2}